# Geometry (computed, gas phase, Å, at the energy minimum)

## CC(C)[C@H]1C[C@@H](S)[C@H](S(C)(=O)=O)[C@H]1O, C9H18O3S2

32
CC(C)[C@H]1C[C@@H](S)[C@H](S(C)(=O)=O)[C@H]1O
C 1.65 1.29 -2.65
C 1.85 0.76 -1.24
C 2.59 1.79 -0.39
C 0.51 0.38 -0.61
C -0.26 -0.73 -1.32
C -1.37 -1.08 -0.33
S -2.10 -2.73 -0.55
C -0.76 -0.83 1.06
S -1.78 0.23 2.08
C -3.25 -0.71 2.34
O -2.12 1.39 1.30
O -1.12 0.40 3.34
C 0.60 -0.16 0.83
O 1.55 -1.21 0.95
H 1.20 0.55 -3.31
H 2.60 1.58 -3.09
H 1.00 2.17 -2.64
H 2.46 -0.15 -1.30
H 2.81 1.43 0.61
H 1.98 2.69 -0.28
H 3.53 2.07 -0.86
H -0.12 1.28 -0.56
H 0.39 -1.59 -1.48
H -0.67 -0.43 -2.29
H -2.21 -0.40 -0.49
H -0.97 -3.41 -0.35
H -0.61 -1.74 1.64
H -3.71 -0.95 1.38
H -2.99 -1.62 2.88
H -3.90 -0.08 2.93
H 0.80 0.62 1.56
H 2.43 -0.83 0.85

Rotational constants (GHz): 0.717, 0.414, 0.323

## CC(=O)C[C@H]1C[C@@H]1c1cccs1, C10H12OS

24
CC(=O)C[C@H]1C[C@@H]1c1cccs1
C 3.02 -1.73 -1.72
C 1.84 -1.30 -0.89
O 0.81 -1.93 -0.86
C 2.02 -0.04 -0.07
C 0.80 0.34 0.72
C 0.58 1.76 1.15
C -0.28 1.15 0.06
C -1.69 0.79 0.32
C -2.28 -0.44 0.18
C -3.67 -0.43 0.49
C -4.11 0.81 0.86
S -2.85 1.96 0.84
H 3.27 -0.96 -2.44
H 2.79 -2.66 -2.24
H 3.89 -1.87 -1.08
H 2.89 -0.19 0.59
H 2.31 0.77 -0.75
H 0.44 -0.43 1.39
H 1.30 2.50 0.84
H 0.12 1.93 2.11
H -0.07 1.49 -0.94
H -1.71 -1.31 -0.13
H -4.30 -1.30 0.44
H -5.11 1.10 1.15

Rotational constants (GHz): 1.866, 0.426, 0.360